**Conformers, calculated (gas phase, atoms numbered as in the SMILES, hydrogens last, from a machine-learned potential, ±0.1 kcal/mol)**

C[Si](C)(C)c1cccc(C#N)c1

conformer  shape               energy above the lowest (kcal/mol)
1          C1-Si2-C5-C6 -180°  0.00
2          C1-Si2-C5-C6 0°     0.04

Nc1cccc2cc(Br)[nH]c12

conformer  shape             energy above the lowest (kcal/mol)
1          H12-N1-C2-C3 8°   0.00
2          H12-N1-C2-C3 58°  1.70

18
Nc1cccc2cc(Br)[nH]c12 conformer 1, 0.00 kcal/mol
N -0.541 0.938 -2.318
C 0.195 0.379 -1.256
C 1.552 0.110 -1.314
C 2.244 -0.406 -0.204
C 1.605 -0.677 0.990
C 0.232 -0.399 1.081
C -0.737 -0.508 2.136
C -1.910 -0.045 1.621
Br -3.575 0.124 2.437
N -1.763 0.315 0.302
C -0.437 0.129 -0.036
H -0.000 0.993 -3.167
H -1.395 0.431 -2.505
H 2.086 0.292 -2.238
H 3.303 -0.604 -0.300
H 2.147 -1.082 1.832
H -0.591 -0.883 3.133
H -2.415 0.893 -0.196

18
Nc1cccc2cc(Br)[nH]c12 conformer 2, 1.70 kcal/mol
N 0.647 -0.977 2.267
C -0.127 -0.312 1.256
C -1.385 0.239 1.436
C -2.062 0.872 0.377
C -1.502 0.972 -0.884
C -0.229 0.426 -1.097
C 0.653 0.339 -2.226
C 1.764 -0.319 -1.784
Br 3.312 -0.772 -2.712
N 1.642 -0.655 -0.461
C 0.426 -0.204 -0.019
H 0.138 -1.765 2.642
H 0.833 -0.351 3.040
H -1.851 0.179 2.410
H -3.042 1.290 0.560
H -2.035 1.463 -1.686
H 0.496 0.710 -3.223
H 2.319 -1.135 0.104